Bonds broken and formed (calculated, isolated molecules, 298.15 K, bond dissociation enthalpies in kcal/mol, machine-learned potential, ±0.4 kcal/mol)

O=C(S)CF + hydrogen fluoride (F) → O=C(S)C(F)F + hydrogen ([H][H]); broken C-H in O=C(S)CF 92.7, F-H in hydrogen fluoride (F) 136.3; formed C-F in O=C(S)C(F)F 108.1, H-H in hydrogen ([H][H]) 104.1; ΔH 229.0 - 212.2 = 16.8 kcal/mol